Isomers, computed (gas phase, 298.15 K)

C9H13ClO (±0.9 kJ/mol):

isomer	relative enthalpy (kJ/mol)
C=C[C@H](Cl)C[C@@H](C=C)C(C)=O	0.0
C=C[C@H](Cl)C[C@H](C=C)C(C)=O	1.6

C16H24N4 (±4 kJ/mol):

isomer	relative enthalpy (kJ/mol)
C(=N\[C@H]1CCCCCCN1)/[C@@H]1CCCc2cncnc21	0.0
CC(C)c1cc(N(C)C2CCCCC2)c2n[nH]nc2c1	11.7
C=C[C@H]1C[C@H]2NCC[C@@H]2C[C@@H]1/C=C/c1nc(CC)n[nH]1	41.8
CN(C)[C@H]1CC[C@]2(/N=N/c3cccnc3)CCCC[C@H]12	100.6
CN(C)[C@H]1CCC[C@]2(/N=N/c3ccccc3)CCN[C@H]12	110.3
C(=N\[C@]12CCCCCC[C@@H]1CCCC2)/c1ccnnn1	163.4

C8H10FN3O3S (±1.1 kJ/mol):

isomer	relative enthalpy (kJ/mol)
C[C@H](NO)S(=O)(=O)c1nccnc1/C=C/F	0.0
C[C@H](NO)S(=O)(=O)c1nccnc1/C=C\F	11.2

C7H9FO4 (±0.9 kJ/mol):

isomer	relative enthalpy (kJ/mol)
CC(=O)O/C(O)=C/C(=O)CCF	0.0
CC(=O)O/C(O)=C\C(=O)CCF	36.3

C12H10O2 (±3 kJ/mol):

isomer	relative enthalpy (kJ/mol)
O=C(Cc1ccco1)c1ccccc1	0.0
c1ccc([C@H]2O[C@@H]2c2ccco2)cc1	105.8
C=C(/C=C/c1ccco1)c1ccco1	139.0
C#C[C@H](O)/C=C\C(=O)c1ccccc1	187.1
CC#CC(=C=O)COc1ccccc1	217.7
C#C/C=C/[C@H](C=O)Oc1ccccc1	230.6
C#CC(=C=O)Cc1ccc(OC)cc1	231.0
CC#CCC(=C=O)Oc1ccccc1	260.6

C3H6BrNO4 (±0.8 kJ/mol):

isomer	relative enthalpy (kJ/mol)
O=[N+]([O-])C[C@H](O)[C@H](O)Br	0.0
O=[N+]([O-])C[C@H](O)[C@@H](O)Br	1.6